Bond dissociation enthalpy by substituent, calculated (gas phase, 298.15 K, ±2 kJ/mol):

substituent	molecule	product	bond dissociation enthalpy (kJ/mol)
formyl	O=CC(CO)NC(=O)c1ccccc1	O=CC(CO)[N]C(=O)c1ccccc1 + [H]	456.1
ethyl	CCC(CO)NC(=O)c1ccccc1	CCC(CO)[N]C(=O)c1ccccc1 + [H]	438.6
tert-butyl	CC(C)(C)C(CO)NC(=O)c1ccccc1	CC(C)(C)C(CO)[N]C(=O)c1ccccc1 + [H]	435.3
H	O=C(NCCO)c1ccccc1	O=C([N]CCO)c1ccccc1 + [H]	442.5
trifluoromethyl	O=C(NC(CO)C(F)(F)F)c1ccccc1	O=C([N]C(CO)C(F)(F)F)c1ccccc1 + [H]	448.0
phenyl	O=C(NC(CO)c1ccccc1)c1ccccc1	O=C([N]C(CO)c1ccccc1)c1ccccc1 + [H]	440.8
methoxycarbonyl	COC(=O)C(CO)NC(=O)c1ccccc1	COC(=O)C(CO)[N]C(=O)c1ccccc1 + [H]	459.2
cyano	N#CC(CO)NC(=O)c1ccccc1	N#CC(CO)[N]C(=O)c1ccccc1 + [H]	450.1

substituent	molecule	product	bond dissociation enthalpy (kJ/mol)
vinyl	C=CCC(=O)c1cccc([N+](=O)[O-])c1	C=CCC(=O)c1c[c]cc([N+](=O)[O-])c1 + [H]	475.0
ethynyl	C#CCC(=O)c1cccc([N+](=O)[O-])c1	C#CCC(=O)c1c[c]cc([N+](=O)[O-])c1 + [H]	475.5
formyl	O=CCC(=O)c1cccc([N+](=O)[O-])c1	O=CCC(=O)c1c[c]cc([N+](=O)[O-])c1 + [H]	476.2
cyclopropyl	O=C(CC1CC1)c1cccc([N+](=O)[O-])c1	O=C(CC1CC1)c1c[c]cc([N+](=O)[O-])c1 + [H]	474.8
methoxycarbonyl	COC(=O)CC(=O)c1cccc([N+](=O)[O-])c1	COC(=O)CC(=O)c1c[c]cc([N+](=O)[O-])c1 + [H]	475.7
amino	NCC(=O)c1cccc([N+](=O)[O-])c1	NCC(=O)c1c[c]cc([N+](=O)[O-])c1 + [H]	475.1
phenyl	O=C(Cc1ccccc1)c1cccc([N+](=O)[O-])c1	O=C(Cc1ccccc1)c1c[c]cc([N+](=O)[O-])c1 + [H]	474.9
isopropyl	CC(C)CC(=O)c1cccc([N+](=O)[O-])c1	CC(C)CC(=O)c1c[c]cc([N+](=O)[O-])c1 + [H]	474.8